Calculated conformers of COC(=O)CC(OC)OC (isolated molecules, atoms numbered as in the SMILES, hydrogens last, from a machine-learned potential, ±0.4 kJ/mol)

conformer	shape	ΔE (kJ/mol)
1	C1-O2-C3-O4 -2°; O2-C3-C5-C6 -66°; C3-C5-C6-O7 -175°; C5-C6-O7-C8 -173°; C5-C6-O9-C10 -58°	0.00
2	C1-O2-C3-O4 0°; O2-C3-C5-C6 -153°; C3-C5-C6-O7 72°; C5-C6-O7-C8 -167°; C5-C6-O9-C10 -59°	1.09
3	C1-O2-C3-O4 -1°; O2-C3-C5-C6 -113°; C3-C5-C6-O7 57°; C5-C6-O7-C8 61°; C5-C6-O9-C10 172°	1.13
4	C1-O2-C3-O4 1°; O2-C3-C5-C6 -160°; C3-C5-C6-O7 67°; C5-C6-O7-C8 -127°; C5-C6-O9-C10 178°	2.58
5	C1-O2-C3-O4 0°; O2-C3-C5-C6 139°; C3-C5-C6-O7 172°; C5-C6-O7-C8 -88°; C5-C6-O9-C10 170°	5.48